Vibrations, calculated (gas phase, harmonic):

**CSCC(=O)OCC(N)=O, C5H9NO3S**

Vibrational wavenumbers, cm⁻¹: 40, 52, 67, 98, 104, 167, 188, 270, 311, 323, 373, 379, 498, 516, 554, 645, 681, 712, 738, 809, 851, 876, 907, 988, 1016, 1050, 1072, 1099, 1158, 1247, 1291, 1308, 1367, 1381, 1406, 1457, 1470, 1475, 1490, 1631, 1774, 1800, 3050, 3089, 3108, 3146, 3152, 3161, 3171, 3562, 3713
Zero-point energy: 388 kJ/mol
Entropy at 298.15 K (vibrations below 60 cm^-1 counted as 60): 447.7 J/(mol K)
Rotational constants (GHz): 1.900, 0.723, 0.634

**C[C@@](CCl)(CCCCc1cnnc(NN)n1)c1cnnc(NO)n1, C13H20ClN9O**

Vibrational wavenumbers, cm⁻¹: 23, 32, 45, 61, 68, 80, 101, 116, 127, 128, 149, 153, 168, 174, 207, 219, 233, 253, 258, 276, 286, 301, 312, 320, 328, 342, 345, 428, 455, 457, 482, 490, 502, 537, 550, 566, 611, 633, 695, 702, 713, 728, 742, 778, 790, 816, 820, 841, 855, 883, 889, 895, 898, 936, 953, 961, 1002, 1007, 1020, 1032, 1046, 1058, 1067, 1074, 1081, 1104, 1109, 1136, 1160, 1187, 1194, 1201, 1206, 1223, 1235, 1247, 1287, 1296, 1311, 1316, 1352, 1358, 1364, 1368, 1375, 1378, 1413, 1416, 1422, 1423, 1454, 1480, 1489, 1490, 1493, 1494, 1500, 1511, 1516, 1557, 1560, 1586, 1591, 1598, 1608, 1707, 3015, 3023, 3046, 3049, 3055, 3060, 3072, 3085, 3105, 3112, 3127, 3145, 3150, 3196, 3208, 3430, 3454, 3544, 3552, 3714
Zero-point energy: 933 kJ/mol
Entropy at 298.15 K (vibrations below 60 cm^-1 counted as 60): 666.6 J/(mol K)
Rotational constants (GHz): 0.322, 0.176, 0.139

**CO[C@@H]1COC[C@@H](NN)C1, C6H14N2O2**

Vibrational wavenumbers, cm⁻¹: 57, 87, 111, 178, 199, 215, 282, 296, 327, 360, 398, 449, 482, 522, 548, 731, 787, 859, 894, 907, 940, 952, 998, 1018, 1066, 1089, 1133, 1146, 1147, 1165, 1184, 1216, 1228, 1238, 1290, 1299, 1317, 1328, 1347, 1354, 1366, 1395, 1411, 1423, 1481, 1494, 1497, 1504, 1507, 1514, 1519, 1675, 2960, 2992, 3002, 3004, 3043, 3063, 3065, 3105, 3111, 3121, 3140, 3458, 3486, 3582
Zero-point energy: 563 kJ/mol
Entropy at 298.15 K (vibrations below 60 cm^-1 counted as 60): 417.5 J/(mol K)
Rotational constants (GHz): 1.938, 0.961, 0.749